Computed bonds broken and formed (gas phase, 298.15 K, bond dissociation enthalpies in kJ/mol, from a machine-learned potential, ±2 kJ/mol)

Nc1ccc(C2C=C2S)cc1 + hydrogen ([H][H]) → hydrogen sulfide (S) + Nc1ccc(C2C=C2)cc1
Broken: S-C in Nc1ccc(C2C=C2S)cc1 351.3, H-H in hydrogen ([H][H]) 435.4
Formed: S-H in hydrogen sulfide (S) 380.5, C-H in Nc1ccc(C2C=C2)cc1 427.8
ΔH = 786.7 - 808.3 = -21.6 kJ/mol